## Isomers (computed, gas phase, 298.15 K)

### C8H10N2O (±2 kJ/mol)

isomer	relative enthalpy (kJ/mol)
CC(C)c1cnc(C=O)nc1	137
Cc1ccc(NC(N)=O)cc1	0
CN(C)c1ccnc(C=O)c1	153
C#CCC[C@H](C#N)NC(C)=O	245
N#CC[C@](O)(C#N)C1CCC1	229
CC(C)(C)c1cc(C#N)no1	242
NCc1cc2c(cn1)CCO2	132
N=C(N)COc1ccccc1	126

### C6H10OSi (±0.8 kJ/mol)

isomer	relative enthalpy (kJ/mol)
[SiH3]C1=C[C@H]([C@@H]2CO2)C1	0
[SiH3]C1=C[C@H]([C@H]2CO2)C1	0